Conformers, computed (gas phase, atoms numbered as in the SMILES, hydrogens last, machine-learned potential, ±0.1 kcal/mol)

**N=C(Cc1ccc(Cl)cc1)OCCl**

conformer: shape, relative energy (kcal/mol)
1: N1-C2-C3-C4 -1°; C2-C3-C4-C5 -88°; N1-C2-O11-C12 0°; C2-O11-C12-Cl13 180°, 0.00
2: N1-C2-C3-C4 113°; C2-C3-C4-C5 92°; N1-C2-O11-C12 3°; C2-O11-C12-Cl13 84°, 0.23
3: N1-C2-C3-C4 -112°; C2-C3-C4-C5 62°; N1-C2-O11-C12 8°; C2-O11-C12-Cl13 81°, 0.26
4: N1-C2-C3-C4 104°; C2-C3-C4-C5 -104°; N1-C2-O11-C12 -3°; C2-O11-C12-Cl13 -178°, 1.21

**N=C(Cc1ccc(Cl)cc1)OCO**

1: N1-C2-C3-C4 -1°; C2-C3-C4-C5 88°; N1-C2-O11-C12 -4°; C2-O11-C12-O13 67°; O11-C12-O13-H23 -71°; hydrogen bond O13-H···N1 2.13 Å, 0.00
2: N1-C2-C3-C4 -106°; C2-C3-C4-C5 102°; N1-C2-O11-C12 6°; C2-O11-C12-O13 -68°; O11-C12-O13-H23 71°; hydrogen bond O13-H···N1 2.12 Å, 1.40
3: N1-C2-C3-C4 -112°; C2-C3-C4-C5 -108°; N1-C2-O11-C12 -2°; C2-O11-C12-O13 66°; O11-C12-O13-H23 -72°; hydrogen bond O13-H···N1 2.14 Å, 1.83

**N=C(Cc1ccc(F)cc1)OCCO**

1: N1-C2-C3-C4 -2°; C2-C3-C4-C5 91°; N1-C2-O11-C12 -7°; C2-O11-C12-C13 74°; O11-C12-C13-O14 -94°; hydrogen bond O14-H···N1 1.90 Å, 0.00
2: N1-C2-C3-C4 111°; C2-C3-C4-C5 -95°; N1-C2-O11-C12 -10°; C2-O11-C12-C13 76°; O11-C12-C13-O14 -93°; hydrogen bond O14-H···N1 1.91 Å, 1.42
3: N1-C2-C3-C4 103°; C2-C3-C4-C5 80°; N1-C2-O11-C12 2°; C2-O11-C12-C13 -70°; O11-C12-C13-O14 98°; hydrogen bond O14-H···N1 1.93 Å, 1.53
4: N1-C2-C3-C4 108°; C2-C3-C4-C5 106°; N1-C2-O11-C12 3°; C2-O11-C12-C13 -71°; O11-C12-C13-O14 97°; hydrogen bond O14-H···N1 1.92 Å, 1.58
5: N1-C2-C3-C4 0°; C2-C3-C4-C5 90°; N1-C2-O11-C12 0°; C2-O11-C12-C13 86°; O11-C12-C13-O14 61°, 1.96

**N=C(Cc1ccc(F)cc1)OCCl**

1: N1-C2-C3-C4 1°; C2-C3-C4-C5 89°; N1-C2-O11-C12 0°; C2-O11-C12-Cl13 180°, 0.00
2: N1-C2-C3-C4 -112°; C2-C3-C4-C5 60°; N1-C2-O11-C12 8°; C2-O11-C12-Cl13 82°, 0.33
3: N1-C2-C3-C4 106°; C2-C3-C4-C5 80°; N1-C2-O11-C12 -3°; C2-O11-C12-Cl13 -179°, 1.28

**N=C(Cc1ccc(F)cc1)OCc1cccs1**

1: N1-C2-C3-C4 1°; C2-C3-C4-C5 -92°; N1-C2-O11-C12 -1°; C2-O11-C12-C13 -178°; O11-C12-C13-C14 -112°, 0.00
2: N1-C2-C3-C4 0°; C2-C3-C4-C5 83°; N1-C2-O11-C12 1°; C2-O11-C12-C13 180°; O11-C12-C13-C14 109°, 0.01
3: N1-C2-C3-C4 -108°; C2-C3-C4-C5 104°; N1-C2-O11-C12 2°; C2-O11-C12-C13 177°; O11-C12-C13-C14 -112°, 1.01
4: N1-C2-C3-C4 -105°; C2-C3-C4-C5 108°; N1-C2-O11-C12 3°; C2-O11-C12-C13 176°; O11-C12-C13-C14 -107°, 1.04

**N=C(Cc1ccc(F)cc1)OCc1ccncc1**

1: N1-C2-C3-C4 2°; C2-C3-C4-C5 95°; N1-C2-O11-C12 4°; C2-O11-C12-C13 80°; O11-C12-C13-C14 67°, 0.00
2: N1-C2-C3-C4 -2°; C2-C3-C4-C5 86°; N1-C2-O11-C12 -3°; C2-O11-C12-C13 -86°; O11-C12-C13-C14 -82°, 0.08
3: N1-C2-C3-C4 -110°; C2-C3-C4-C5 57°; N1-C2-O11-C12 10°; C2-O11-C12-C13 75°; O11-C12-C13-C14 -129°, 0.23
4: N1-C2-C3-C4 6°; C2-C3-C4-C5 84°; N1-C2-O11-C12 0°; C2-O11-C12-C13 -176°; O11-C12-C13-C14 90°, 0.58
5: N1-C2-C3-C4 117°; C2-C3-C4-C5 87°; N1-C2-O11-C12 -3°; C2-O11-C12-C13 -170°; O11-C12-C13-C14 -143°, 0.79